A molecule relaxed and distorted, calculated positions (Å). Atoms in the order of the SMILES, hydrogens last

Cc1ccc(/C=C/C=C/N)cc1

Relaxed:
atom x y z
C1 -1.081 1.779 -4.296
C2 -0.602 1.302 -2.954
C3 -1.393 0.475 -2.157
C4 -0.966 0.051 -0.907
C5 0.280 0.441 -0.402
C6 0.789 0.023 0.904
C7 0.202 -0.836 1.758
C8 0.762 -1.214 3.034
C9 0.156 -2.081 3.863
N10 0.592 -2.421 5.138
C11 1.070 1.272 -1.203
C12 0.639 1.692 -2.455
H13 -1.893 1.158 -4.667
H14 -0.275 1.760 -5.030
H15 -1.446 2.805 -4.237
H16 -2.361 0.157 -2.522
H17 -1.613 -0.585 -0.320
H18 1.743 0.454 1.191
H19 -0.747 -1.292 1.497
H20 1.708 -0.767 3.326
H21 -0.789 -2.527 3.580
H22 1.559 -2.212 5.323
H23 0.349 -3.351 5.431
H24 2.039 1.587 -0.838
H25 1.277 2.331 -3.053

1.568 eV higher:
atom x y z
C1 -1.051 1.749 -4.283
C2 -0.596 1.299 -2.959
C3 -1.351 0.492 -2.169
C4 -1.008 0.005 -0.907
C5 0.327 0.427 -0.405
C6 0.797 -0.001 0.888
C7 0.191 -0.873 1.794
C8 0.713 -1.256 3.062
C9 0.105 -2.101 3.805
N10 0.609 -2.343 5.077
C11 1.059 1.218 -1.293
C12 0.623 1.725 -2.433
H13 -1.872 1.085 -4.614
H14 -0.294 1.714 -4.943
H15 -1.398 2.806 -4.284
H16 -2.351 0.162 -2.498
H17 -1.496 -0.621 -0.240
H18 1.716 0.443 1.174
H19 -0.782 -1.264 1.541
H20 1.729 -0.778 3.283
H21 -0.816 -2.513 3.550
H22 1.570 -2.170 5.292
H23 0.312 -3.330 5.401
H24 2.021 1.642 -0.760
H25 1.257 2.323 -3.029